**Computed tautomers (gas phase, 298.15 K, machine-learned potential, ±0.02 eV)**

tautomer A,tautomer B,ΔH (A to B) (eV),ΔG (A to B) (eV)
Oc1cc(C2CCC2)c(O)o1,O=C1CC(C2CCC2)C(=O)O1,-1.584,-1.532
O=C1OC(O)=CC1C1CCC1,O=C1CC(C2CCC2)C(=O)O1,-0.910,-0.889
O=C1CC(C2CCC2)=C(O)O1,O=C1CC(C2CCC2)C(=O)O1,-0.867,-0.833